## Calculated bond dissociation enthalpies of Cc1ccc(CC(=O)OC(C)C)cc1 (gas phase, 298.15 K, ±0.6 kcal/mol)

bond: radicals formed | bond dissociation enthalpy (kcal/mol)
- C-H: Cc1c[c]c(CC(=O)OC(C)C)cc1 + hydrogen atom ([H]) | 113.0
- C-H: Cc1[c]cc(CC(=O)OC(C)C)cc1 + hydrogen atom ([H]) | 112.5
- C-C: methyl radical ([CH3]) + CC(C)OC(=O)Cc1cc[c]cc1 | 103.4
- C-H: [CH2]C(C)OC(=O)Cc1ccc(C)cc1 + hydrogen atom ([H]) | 103.1
- C-O: Cc1ccc(C[C]=O)cc1 + CC(C)[O] | 101.5
- C-H: C[C](C)OC(=O)Cc1ccc(C)cc1 + hydrogen atom ([H]) | 99.4
- C-C: Cc1cc[c]cc1 + [CH2]C(=O)OC(C)C | 99.0
- C-O: Cc1ccc(CC([O])=O)cc1 + isopropyl radical (C[CH]C) | 90.8
- C-C: C[CH]OC(=O)Cc1ccc(C)cc1 + methyl radical ([CH3]) | 90.1
- C-H: [CH2]c1ccc(CC(=O)OC(C)C)cc1 + hydrogen atom ([H]) | 89.6
- C-H: Cc1ccc([CH]C(=O)OC(C)C)cc1 + hydrogen atom ([H]) | 84.0
- C-C: [CH2]c1ccc(C)cc1 + CC(C)O[C]=O | 80.1